# Geometry and vibrations of C=C[C@@H]([SiH3])OC(=O)CS, C5H10O2SSi, computed (isolated molecules, Å, at the energy minimum)

19
C5H10O2SSi
C -2.2902 0.3619 -1.3414
Si 1.6527 1.2576 0.7519
S -1.9193 1.8910 -2.2456
O -1.8545 0.8566 0.9614
H 2.4352 1.1510 -0.4913
C -1.5011 0.3302 -0.0627
H -1.9991 -0.4526 -1.9981
C 0.5641 -0.2942 0.9035
H 2.0132 -1.6556 1.7799
O -0.3405 -0.3220 -0.2246
H 0.8005 2.4583 0.7244
H 0.8004 -2.3601 -0.9453
H -0.0246 -0.2285 1.8205
H -2.3905 2.7150 -1.3029
H 2.5572 1.2996 1.9176
C 1.4123 -2.4547 -0.0612
H 2.0503 -3.3210 0.0247
H -3.3500 0.3053 -1.1153
C 1.3841 -1.5380 0.9045

Frequencies (harmonic, cm-1): 28, 42, 67, 93, 132, 165, 186, 200, 255, 305, 318, 400, 512, 583, 598, 632, 653, 717, 768, 818, 834, 921, 926, 934, 954, 961, 974, 1017, 1030, 1033, 1123, 1173, 1209, 1256, 1320, 1324, 1357, 1453, 1469, 1689, 1789, 2255, 2272, 2279, 2705, 3064, 3100, 3155, 3168, 3169, 3259
Zero-point energy: 3.759 eV
Entropy at 298.15 K (vibrations below 60 cm^-1 counted as 60): 452.4 J/(mol K)
Rotational constants (GHz): 1.707, 0.663, 0.595